Deprotonation enthalpies, computed (gas phase, 298.15 K, from a machine-learned potential, ±0.5 kcal/mol)

N#CC1CCSCC1:

ion formed: atom | deprotonation enthalpy (kcal/mol)
N#C[C-]1CCSCC1: C | 368.8

N#CCC(=O)NCBr:

N#C[CH-]C(=O)NCBr: C | 332.5
N#CCC(=O)[N-]CBr: N | 334.2

CC(=O)c1cc(N)no1:

[CH2-]C(=O)c1cc(N)no1: C | 355.6
CC(=O)c1cc([NH-])no1: N | 356.0

CNS(=O)(=O)CO:

C[N-]S(=O)(=O)CO: N | 342.1
CNS(=O)(=O)C[O-]: O | 347.2
CNS(=O)(=O)[CH-]O: C | 370.9

CC1SCC(CO)S1:

CC1SCC(C[O-])S1: O | 366.0

CC(C)(C)CC(N)(O)S:

CC(C)(C)CC(N)(O)[S-]: S | 341.0

OCCC=CC1CO1:

[O-]CCC=CC1CO1: O | 369.7

C[Si](C)(C)CC(=O)S:

C[Si](C)(C)CC(=O)[S-]: S | 335.6
C[Si](C)(C)[CH-]C(=O)S: C | 350.2